Electron affinities of radicals, calculated (isolated molecules, 298.15 K, ±0.6 kcal/mol)

radical: anion; electron affinity (kcal/mol)
[CH2]C(=O)Nc1ccc2ccc(C)nc2c1: [CH2-]C(=O)Nc1ccc2ccc(C)nc2c1; 48.9
[CH2]C(=O)Nc1ccc2ccc(C)cc2n1: [CH2-]C(=O)Nc1ccc2ccc(C)cc2n1; 50.0
[CH2]C(=O)Nc1ccc2ccc(CO)cc2n1: [CH2-]C(=O)Nc1ccc2ccc(CO)cc2n1; 52.5
[CH2]C(=O)Nc1ccc2ccc(C(N)=O)nc2c1: [CH2-]C(=O)Nc1ccc2ccc(C(N)=O)nc2c1; 54.0
CC(=O)Nc1ccc2ccc(C[O])cc2n1: CC(=O)Nc1ccc2ccc(C[O-])cc2n1; 54.5
[CH2]C(=O)Nc1ccc2ccc(C=O)nc2c1: [CH2-]C(=O)Nc1ccc2ccc(C=O)nc2c1; 54.7
[CH2]C(=O)Nc1ccc2ccc(C(N)=O)cc2n1: [CH2-]C(=O)Nc1ccc2ccc(C(N)=O)cc2n1; 54.7
CC(=O)[N]c1ccc2ccc(C)nc2c1: CC(=O)[N-]c1ccc2ccc(C)nc2c1; 64.9
CC(=O)[N]c1ccc2ccc(C)cc2n1: CC(=O)[N-]c1ccc2ccc(C)cc2n1; 69.5
CC(=O)Nc1ccc2ccc(C([NH])=O)nc2c1: CC(=O)Nc1ccc2ccc(C([NH-])=O)nc2c1; 71.5
CC(=O)[N]c1ccc2ccc(C(N)=O)nc2c1: CC(=O)[N-]c1ccc2ccc(C(N)=O)nc2c1; 71.6
CC(=O)[N]c1ccc2ccc(C=O)nc2c1: CC(=O)[N-]c1ccc2ccc(C=O)nc2c1; 72.1
CC(=O)[N]c1ccc2ccc(CO)cc2n1: CC(=O)[N-]c1ccc2ccc(CO)cc2n1; 72.9
CC(=O)Nc1ccc2ccc(C([NH])=O)cc2n1: CC(=O)Nc1ccc2ccc(C([NH-])=O)cc2n1; 74.7
CC(=O)[N]c1ccc2ccc(C(N)=O)cc2n1: CC(=O)[N-]c1ccc2ccc(C(N)=O)cc2n1; 75.7